Tautomeric equilibria (computed, gas phase, 298.15 K, ±0.5 kcal/mol)

tautomer A,tautomer B,ΔH (A to B) (kcal/mol),ΔG (A to B) (kcal/mol),B at equilibrium (%)
C=CCC(CC1CO1)OC(=C)O,C=CCC(CC1CO1)OC(C)=O,-25.8,-27.2,>99